# Geometry of CC(C)[C@](N)(O)CCCO, C7H17NO2 (computed, gas phase, Å, at the energy minimum)

27
CC(C)[C@](N)(O)CCCO C7H17NO2
H 1.92 1.78 -0.99
H 0.06 -0.48 2.44
C 0.33 -2.32 1.91
C -0.71 2.58 -0.92
H -1.29 -2.42 0.52
H 0.12 -3.28 2.38
C -0.16 1.19 -1.24
C -0.29 0.23 -0.04
H 1.42 -2.19 1.89
C 1.28 1.32 -1.74
H -0.76 0.75 -2.03
H -0.21 3.00 -0.05
O -0.27 -1.34 2.74
H 1.31 1.96 -2.62
H 1.30 -1.15 -0.47
H 1.42 0.79 0.80
H -1.78 2.56 -0.74
H 1.71 0.36 -2.02
N -1.65 0.16 0.37
O 0.50 0.74 1.07
C -0.21 -2.34 0.49
H -1.74 -0.43 1.19
H 0.15 -3.26 0.02
H -0.15 -1.39 -1.42
H -0.54 3.25 -1.77
H -1.98 1.08 0.64
C 0.21 -1.18 -0.41

Rotational constants (GHz): 2.327, 0.814, 0.752